# Deprotonation enthalpies of NCC1CC(=O)OC1=O, computed (isolated molecules, 298.15 K, machine-learned potential, ±2 kJ/mol)

ion formed: atom, deprotonation enthalpy (kJ/mol)
NCC1[CH-]C(=O)OC1=O: C, 1451.1
NC[C-]1CC(=O)OC1=O: C, 1458.8
[NH-]CC1CC(=O)OC1=O: N, 1570.0